Calculated heats of reaction (gas phase, 298.15 K, ±0.04 eV):

| reaction | reaction enthalpy (eV) | Gibbs energy of reaction (eV) |
| --- | --- | --- |
| CS(=O)(=O)CNC(=O)c1cccc(C#N)c1 + ClCl ⇌ N#Cc1cccc(C(=O)NCS(=O)(=O)CCl)c1 + Cl | -0.957 | -0.910 |
| CS(=O)(=O)CNC(=O)c1cccc(C#N)c1 + O[N+](=O)[O-] ⇌ CS(=O)(=O)CNC(=O)c1cccc(C#N)c1[N+](=O)[O-] + O | -0.869 | -0.796 |
| CS(=O)(=O)CNC(=O)c1cccc(C#N)c1 + ClCl ⇌ CS(=O)(=O)C(Cl)NC(=O)c1cccc(C#N)c1 + Cl | -1.072 | -1.044 |
| CS(=O)(=O)CNC(=O)c1cccc(C#N)c1 + ClCl ⇌ CS(=O)(=O)CNC(=O)c1cccc(C#N)c1Cl + Cl | -1.086 | -1.052 |